Reaction enthalpies from bond strengths, computed (isolated molecules, 298.15 K, bond dissociation enthalpies in kcal/mol, ±0.6 kcal/mol)

CC(=O)c1cc(N)ccc1[N+](=O)[O-] + Cl → CC(=O)Cl + Nc1ccc([N+](=O)[O-])cc1
Broken: C-C in CC(=O)c1cc(N)ccc1[N+](=O)[O-] 94.8, Cl-H in Cl 103.0
Formed: C-Cl in CC(=O)Cl 84.2, C-H in Nc1ccc([N+](=O)[O-])cc1 115.4
ΔH = 197.8 - 199.6 = -1.8 kcal/mol